Geometry and vibrations, computed (isolated molecules, Å, at the energy minimum):

CC[C@H]1CC[C@@H]2NCCC[C@@H]2C1, C11H21N

33
CC[C@H]1CC[C@@H]2NCCC[C@@H]2C1
H -2.227 1.651 -1.623
H 0.118 -2.380 -0.610
C -0.746 0.722 1.196
H 2.290 -3.734 -0.573
C -0.545 -0.715 1.701
C -0.059 -0.266 -0.991
H -2.589 0.201 0.523
H -2.100 3.383 -1.351
H -3.602 2.291 0.345
H 3.809 -2.922 -0.942
H 0.881 -2.327 1.609
H 1.596 -0.740 1.452
C 0.063 0.962 -0.096
H 1.982 -1.709 -2.055
H 0.346 -0.056 -1.985
H 1.116 1.056 0.189
C -1.848 2.408 -0.930
C 0.680 -1.471 -0.371
C 2.077 -1.619 -0.970
C 2.854 -2.811 -0.431
H -1.115 -0.505 -1.138
H 2.638 -0.697 -0.784
H 0.166 2.360 -1.733
H 3.059 -2.709 0.634
H -2.196 3.029 1.098
C -2.517 2.226 0.427
N -2.183 0.957 1.063
H -0.386 1.431 1.950
C -0.340 2.274 -0.769
H -1.394 -1.318 1.366
C 0.731 -1.345 1.161
H -0.571 -0.735 2.790
H 0.012 3.107 -0.152

Harmonic vibrations (cm^-1): 53, 112, 114, 170, 196, 241, 262, 280, 322, 355, 371, 423, 434, 484, 509, 554, 590, 633, 741, 758, 799, 822, 865, 875, 889, 899, 929, 956, 982, 1001, 1017, 1032, 1063, 1069, 1082, 1094, 1104, 1109, 1148, 1156, 1179, 1195, 1220, 1232, 1256, 1272, 1287, 1301, 1315, 1334, 1338, 1351, 1356, 1363, 1371, 1382, 1386, 1392, 1394, 1401, 1416, 1418, 1484, 1487, 1491, 1493, 1499, 1501, 1503, 1509, 1511, 1515, 2999, 3004, 3009, 3012, 3016, 3019, 3020, 3022, 3025, 3028, 3035, 3056, 3059, 3063, 3073, 3083, 3085, 3091, 3107, 3118, 3501
Zero-point energy: 813.8 kJ/mol
Entropy at 298.15 K (vibrations below 60 cm^-1 counted as 60): 434.3 J/(mol K)
Rotational constants (GHz): 1.998, 0.562, 0.481

Clc1ccc(-c2cc(C3CC3)on2)cc1, C12H10ClNO

25
Clc1ccc(-c2cc(C3CC3)on2)cc1
C 0.924 -0.236 1.600
C 1.603 -0.772 2.779
C -0.149 0.275 -0.242
C 2.874 -0.118 3.268
N 0.238 1.420 0.270
C 1.614 0.026 4.060
H -1.486 -1.812 -1.315
H -0.497 2.299 -1.972
H 3.645 -0.772 3.645
C 0.261 -0.821 0.571
C -0.991 1.395 -2.295
H 0.107 -1.871 0.410
C -2.254 -0.950 -3.112
O 0.921 1.100 1.441
H -2.749 -1.852 -3.438
H 1.537 -1.845 2.866
C -1.538 -0.918 -1.922
Cl -3.213 0.171 -5.371
C -2.328 0.200 -3.884
C -1.703 1.375 -3.485
H -1.772 2.257 -4.104
C -0.901 0.249 -1.502
H 1.118 0.984 4.035
H 1.521 -0.526 4.982
H 3.218 0.742 2.716

Harmonic vibrations (cm^-1): 26, 33, 67, 80, 133, 176, 211, 236, 293, 340, 386, 411, 424, 487, 517, 529, 639, 649, 678, 710, 733, 753, 791, 797, 835, 840, 856, 906, 921, 956, 966, 967, 992, 1014, 1036, 1060, 1072, 1087, 1091, 1120, 1126, 1128, 1195, 1199, 1212, 1229, 1302, 1322, 1332, 1372, 1415, 1467, 1472, 1507, 1512, 1556, 1618, 1651, 1658, 3153, 3157, 3193, 3197, 3204, 3215, 3218, 3244, 3257, 3277
Zero-point energy: 503.7 kJ/mol
Entropy at 298.15 K (vibrations below 60 cm^-1 counted as 60): 471.5 J/(mol K)
Rotational constants (GHz): 2.827, 0.186, 0.177

CC(C)/C(=C/c1ncn[nH]1)c1cccs1, C11H13N3S

28
CC(C)/C(=C/c1ncn[nH]1)c1cccs1
H -0.725 1.759 3.421
C 0.347 0.585 0.356
C -2.593 -1.204 -1.530
C -2.283 -1.988 -0.455
N 1.430 -1.526 -1.667
H -0.568 3.145 -0.050
H 0.472 -1.801 -1.542
H -1.919 2.231 0.629
H -0.824 -1.904 1.215
C 0.021 1.633 1.398
C -0.761 -0.247 -0.161
C -1.233 -1.437 0.331
H -1.112 3.459 1.602
C 1.608 0.422 -0.080
N 3.360 -0.526 -1.500
H 4.253 -1.843 -2.936
C 3.378 -1.555 -2.381
S -1.618 0.200 -1.589
H 0.165 0.270 3.086
H -2.781 -2.919 -0.233
H 2.388 1.059 0.315
H -3.342 -1.376 -2.284
N 2.231 -2.198 -2.519
C -0.951 2.679 0.858
H 0.962 2.130 1.644
C -0.535 0.994 2.669
H -1.476 0.483 2.464
C 2.106 -0.527 -1.062

Harmonic vibrations (cm^-1): 28, 40, 63, 70, 94, 137, 153, 225, 236, 261, 263, 279, 301, 399, 424, 477, 512, 573, 590, 611, 668, 694, 713, 718, 745, 764, 770, 852, 867, 899, 905, 910, 921, 934, 974, 979, 987, 1048, 1059, 1092, 1120, 1134, 1139, 1177, 1208, 1224, 1252, 1306, 1321, 1327, 1345, 1360, 1383, 1400, 1419, 1427, 1478, 1494, 1498, 1498, 1509, 1518, 1549, 1577, 1700, 3033, 3034, 3044, 3110, 3114, 3115, 3116, 3183, 3212, 3227, 3256, 3273, 3647
Zero-point energy: 592.0 kJ/mol
Entropy at 298.15 K (vibrations below 60 cm^-1 counted as 60): 500.1 J/(mol K)
Rotational constants (GHz): 0.742, 0.451, 0.335

CC(=O)O[C@H]1CC[C@H]1CF, C7H11FO2

21
CC(=O)O[C@H]1CC[C@H]1CF
C 1.665 0.739 0.134
H -1.829 1.379 -1.878
H -0.169 -1.112 3.080
H -1.913 -1.082 2.832
C 0.440 1.278 -1.994
H -0.978 -0.908 -1.339
F 1.916 -0.235 1.093
H -1.045 -2.644 2.889
H -0.958 2.021 -0.472
C 0.905 0.157 -1.028
H 1.013 2.203 -1.979
O -0.961 -0.292 0.630
C -0.747 -1.542 1.101
H 1.456 -0.680 -1.450
H 0.368 0.924 -3.019
C -0.587 -0.097 -0.729
H 2.629 1.126 -0.197
C -0.997 -1.608 2.575
H 1.105 1.538 0.622
O -0.383 -2.454 0.407
C -0.931 1.288 -1.275

Harmonic vibrations (cm^-1): 68, 70, 91, 99, 151, 198, 225, 293, 330, 390, 434, 569, 601, 647, 692, 785, 856, 899, 923, 942, 974, 999, 1021, 1045, 1068, 1076, 1131, 1162, 1174, 1220, 1247, 1261, 1265, 1273, 1281, 1317, 1370, 1390, 1413, 1437, 1482, 1488, 1489, 1506, 1517, 1806, 3053, 3065, 3074, 3084, 3099, 3108, 3118, 3131, 3143, 3150, 3182
Zero-point energy: 459.9 kJ/mol
Entropy at 298.15 K (vibrations below 60 cm^-1 counted as 60): 421.1 J/(mol K)
Rotational constants (GHz): 2.051, 1.051, 0.850